Reaction energies (calculated, gas phase, 298.15 K, ±0.7 kcal/mol)

reaction	heat of reaction (kcal/mol)
COC(=O)C(CO)CC(C)=O + NO -> COC(=O)C(CO)CC(C)=NO + O	-10.0
COC(=O)C(CO)CC(C)=O + O -> COC(=O)C(CO)CC(C)(O)O	-4.1
COC(=O)CC(CO)CC(=O)O + ClCl -> COC(=O)CC(CC(=O)O)C(O)Cl + Cl	-33.5
COC(=O)CC(CO)CC(=O)O -> C=C(CC(=O)O)CC(=O)OC + O	9.1
COC(=O)CC(CO)[Si](C)(C)C + ClCl -> COC(=O)CC(CO)[Si](C)(C)CCl + Cl	-25.2
COC(=O)CC(CO)[Si](C)(C)C + O -> CO + C[Si](C)(C)C(CO)CC(=O)O	5.1
COC(=O)CC(CO)c1cccs1 + C -> CCC(=O)OC + OCCc1cccs1	3.8
COC(=O)CC(CO)c1cccs1 + ClCl -> O=C(CC(CO)c1cccs1)OCCl + Cl	-26.4